Computed conformers (gas phase, atoms numbered as in the SMILES, hydrogens last, from a machine-learned potential, ±0.1 kcal/mol)

OC/C(=C\[SiH3])C1CC1:

{"conformer": "1", "shape": "H9-O1-C2-C3 74°; O1-C2-C3-C4 12°; C2-C3-C6-C7 -158°", "energy_above_the_lowest_kcal_per_mol": 0.00}
{"conformer": "2", "shape": "H9-O1-C2-C3 61°; O1-C2-C3-C4 -113°; C2-C3-C6-C7 169°", "energy_above_the_lowest_kcal_per_mol": 0.90}
{"conformer": "3", "shape": "H9-O1-C2-C3 171°; O1-C2-C3-C4 131°; C2-C3-C6-C7 -87°", "energy_above_the_lowest_kcal_per_mol": 2.01}

OCC[C@H](O)Br:

{"conformer": "1", "shape": "H7-O1-C2-C3 169°; O1-C2-C3-C4 -59°; C2-C3-C4-O5 63°; C3-C4-O5-H13 -38°; hydrogen bond O5-H···O1 1.88 Å", "energy_above_the_lowest_kcal_per_mol": 0.00}
{"conformer": "2", "shape": "H7-O1-C2-C3 -77°; O1-C2-C3-C4 -59°; C2-C3-C4-O5 59°; C3-C4-O5-H13 -39°; hydrogen bond O5-H···O1 1.92 Å", "energy_above_the_lowest_kcal_per_mol": 0.90}
{"conformer": "3", "shape": "H7-O1-C2-C3 -50°; O1-C2-C3-C4 76°; C2-C3-C4-O5 -60°; C3-C4-O5-H13 178°; hydrogen bond O1-H···O5 2.06 Å", "energy_above_the_lowest_kcal_per_mol": 2.32}
{"conformer": "4", "shape": "H7-O1-C2-C3 57°; O1-C2-C3-C4 -75°; C2-C3-C4-O5 52°; C3-C4-O5-H13 179°; hydrogen bond O1-H···O5 2.10 Å", "energy_above_the_lowest_kcal_per_mol": 2.34}
{"conformer": "5", "shape": "H7-O1-C2-C3 -175°; O1-C2-C3-C4 59°; C2-C3-C4-O5 -175°; C3-C4-O5-H13 175°", "energy_above_the_lowest_kcal_per_mol": 2.36}

O=[N+]([O-])/C=C/OCCc1snnc1O:

{"conformer": "1", "shape": "O1-N2-C4-C5 -179°; C4-C5-O6-C7 0°; C5-O6-C7-C8 -177°; O6-C7-C8-C9 65°; C7-C8-C9-S10 -95°", "energy_above_the_lowest_kcal_per_mol": 0.00}
{"conformer": "2", "shape": "O1-N2-C4-C5 0°; C4-C5-O6-C7 0°; C5-O6-C7-C8 -81°; O6-C7-C8-C9 171°; C7-C8-C9-S10 105°", "energy_above_the_lowest_kcal_per_mol": 0.33}
{"conformer": "3", "shape": "O1-N2-C4-C5 0°; C4-C5-O6-C7 0°; C5-O6-C7-C8 -179°; O6-C7-C8-C9 179°; C7-C8-C9-S10 107°", "energy_above_the_lowest_kcal_per_mol": 0.41}
{"conformer": "4", "shape": "O1-N2-C4-C5 -179°; C4-C5-O6-C7 1°; C5-O6-C7-C8 179°; O6-C7-C8-C9 -61°; C7-C8-C9-S10 -78°", "energy_above_the_lowest_kcal_per_mol": 0.97}
{"conformer": "5", "shape": "O1-N2-C4-C5 -180°; C4-C5-O6-C7 -1°; C5-O6-C7-C8 -79°; O6-C7-C8-C9 -61°; C7-C8-C9-S10 97°", "energy_above_the_lowest_kcal_per_mol": 1.36}

O=[N+]([O-])/C=C\OCCc1snnc1O:

{"conformer": "1", "shape": "O1-N2-C4-C5 -10°; C4-C5-O6-C7 164°; C5-O6-C7-C8 -98°; O6-C7-C8-C9 60°; C7-C8-C9-S10 -103°", "energy_above_the_lowest_kcal_per_mol": 0.00}
{"conformer": "2", "shape": "O1-N2-C4-C5 -3°; C4-C5-O6-C7 179°; C5-O6-C7-C8 -160°; O6-C7-C8-C9 64°; C7-C8-C9-S10 -63°", "energy_above_the_lowest_kcal_per_mol": 0.04}
{"conformer": "3", "shape": "O1-N2-C4-C5 -6°; C4-C5-O6-C7 -172°; C5-O6-C7-C8 -173°; O6-C7-C8-C9 65°; C7-C8-C9-S10 101°; hydrogen bond O14-H···O1 2.07 Å", "energy_above_the_lowest_kcal_per_mol": 0.10}
{"conformer": "4", "shape": "O1-N2-C4-C5 34°; C4-C5-O6-C7 155°; C5-O6-C7-C8 -90°; O6-C7-C8-C9 64°; C7-C8-C9-S10 84°", "energy_above_the_lowest_kcal_per_mol": 0.51}
{"conformer": "5", "shape": "O1-N2-C4-C5 -152°; C4-C5-O6-C7 154°; C5-O6-C7-C8 -81°; O6-C7-C8-C9 -58°; C7-C8-C9-S10 -86°", "energy_above_the_lowest_kcal_per_mol": 0.98}

CN(C)[C@]1(C(=O)O)C[C@H](N)OO1:

{"conformer": "1", "shape": "C1-N2-C4-C5 70°; N2-C4-C5-O6 -76°; C4-C5-O7-H19 10°; C8-C9-N10-H23 -175°; hydrogen bond O7-H···O12 2.00 Å", "energy_above_the_lowest_kcal_per_mol": 0.00}
{"conformer": "2", "shape": "C1-N2-C4-C5 71°; N2-C4-C5-O6 -149°; C4-C5-O7-H19 -8°; C8-C9-N10-H23 -58°; hydrogen bond O7-H···N2 1.99 Å", "energy_above_the_lowest_kcal_per_mol": 0.54}
{"conformer": "3", "shape": "C1-N2-C4-C5 -67°; N2-C4-C5-O6 150°; C4-C5-O7-H19 10°; C8-C9-N10-H23 -59°; hydrogen bond O7-H···N2 1.99 Å", "energy_above_the_lowest_kcal_per_mol": 2.09}
{"conformer": "4", "shape": "C1-N2-C4-C5 50°; N2-C4-C5-O6 -106°; C4-C5-O7-H19 -179°; C8-C9-N10-H23 -59°", "energy_above_the_lowest_kcal_per_mol": 2.56}
{"conformer": "5", "shape": "C1-N2-C4-C5 -72°; N2-C4-C5-O6 70°; C4-C5-O7-H19 176°; C8-C9-N10-H23 -60°", "energy_above_the_lowest_kcal_per_mol": 3.38}

CP(C)[C@H](COC(F)(F)F)N=O:

{"conformer": "1", "shape": "C1-P2-C4-C5 177°; P2-C4-C5-O6 171°; C4-C5-O6-C7 175°; C5-O6-C7-F8 179°; P2-C4-N11-O12 -96°", "energy_above_the_lowest_kcal_per_mol": 0.00}
{"conformer": "2", "shape": "C1-P2-C4-C5 77°; P2-C4-C5-O6 175°; C4-C5-O6-C7 -99°; C5-O6-C7-F8 56°; P2-C4-N11-O12 -97°", "energy_above_the_lowest_kcal_per_mol": 0.67}
{"conformer": "3", "shape": "C1-P2-C4-C5 -176°; P2-C4-C5-O6 75°; C4-C5-O6-C7 -172°; C5-O6-C7-F8 -178°; P2-C4-N11-O12 106°", "energy_above_the_lowest_kcal_per_mol": 1.57}
{"conformer": "4", "shape": "C1-P2-C4-C5 177°; P2-C4-C5-O6 173°; C4-C5-O6-C7 178°; C5-O6-C7-F8 -60°; P2-C4-N11-O12 -106°", "energy_above_the_lowest_kcal_per_mol": 1.79}
{"conformer": "5", "shape": "C1-P2-C4-C5 178°; P2-C4-C5-O6 175°; C4-C5-O6-C7 -100°; C5-O6-C7-F8 176°; P2-C4-N11-O12 -106°", "energy_above_the_lowest_kcal_per_mol": 2.20}